Calculated positions (Å), molecules relaxed and distorted. Atoms in the order of the SMILES, hydrogens last

# O=[N+]([O-])c1ccc(C/N=C\F)cc1

Relaxed:
atom x y z
O1 4.07 -1.47 -0.89
N2 3.41 -0.62 -1.47
O3 3.80 0.04 -2.42
C4 2.05 -0.36 -0.98
C5 1.58 -1.08 0.10
C6 0.30 -0.84 0.56
C7 -0.50 0.13 -0.05
C8 -1.91 0.40 0.40
N9 -2.17 -0.16 1.72
C10 -3.12 0.30 2.40
F11 -3.93 1.29 1.99
C12 0.01 0.85 -1.13
C13 1.29 0.61 -1.61
H14 2.22 -1.83 0.57
H15 -0.09 -1.38 1.41
H16 -2.10 1.47 0.38
H17 -2.61 -0.06 -0.30
H18 -3.39 -0.05 3.38
H19 -0.61 1.60 -1.61
H20 1.70 1.15 -2.44

0.46 eV higher:
atom x y z
O1 4.07 -1.47 -0.89
N2 3.41 -0.62 -1.47
O3 3.80 0.04 -2.42
C4 2.05 -0.36 -0.98
C5 1.58 -1.08 0.10
C6 0.30 -0.84 0.56
C7 -0.44 0.05 0.00
C8 -1.91 0.40 0.40
N9 -2.17 -0.16 1.72
C10 -3.12 0.30 2.40
F11 -3.93 1.29 1.99
C12 0.01 0.85 -1.13
C13 1.29 0.61 -1.61
H14 2.22 -1.83 0.57
H15 -0.09 -1.38 1.41
H16 -2.10 1.47 0.38
H17 -2.61 -0.06 -0.30
H18 -3.39 -0.05 3.38
H19 -0.61 1.60 -1.61
H20 1.70 1.15 -2.44

# C=C[C@@H](CC#N)OC=N

Relaxed:
atom x y z
C1 -1.89 1.91 0.18
C2 -1.48 0.67 -0.07
C3 -0.05 0.25 0.04
C4 0.19 -0.74 1.18
C5 -0.60 -1.95 1.03
N6 -1.23 -2.91 0.90
O7 0.30 -0.35 -1.21
C8 1.61 -0.43 -1.50
N9 2.52 -0.01 -0.72
H10 -1.19 2.69 0.45
H11 -2.94 2.17 0.12
H12 -2.18 -0.11 -0.34
H13 0.60 1.12 0.20
H14 1.25 -0.99 1.22
H15 -0.07 -0.26 2.13
H16 1.74 -0.89 -2.47
H17 3.42 -0.16 -1.14

1.52 eV higher:
atom x y z
C1 -1.93 1.85 0.23
C2 -1.52 0.71 -0.08
C3 -0.06 0.30 0.05
C4 0.17 -0.71 1.19
C5 -0.59 -1.90 1.04
N6 -1.23 -2.82 0.85
O7 0.25 -0.33 -1.15
C8 1.67 -0.45 -1.59
N9 2.56 0.01 -0.67
H10 -1.20 2.65 0.46
H11 -2.94 2.18 0.13
H12 -2.21 -0.11 -0.37
H13 0.63 1.16 0.22
H14 1.30 -1.03 1.23
H15 -0.09 -0.21 2.06
H16 1.69 -0.91 -2.47
H17 3.50 -0.10 -1.15